# Electron affinities of radicals (calculated, isolated molecules, 298.15 K, from a machine-learned potential, ±0.5 kcal/mol)

| radical | anion | electron affinity (kcal/mol) |
| --- | --- | --- |
| O=C[CH]C(=O)B(O)O | O=C[CH-]C(=O)B(O)O | 83.0 |
| [O]B(O)C(=O)CC=O | O=CCC(=O)B([O-])O | 82.3 |
| [NH]C(C(=O)OCCc1ccccc1)C1CC1 | [NH-]C(C(=O)OCCc1ccccc1)C1CC1 | 31.7 |
| N[C](C(=O)OCCc1ccccc1)C1CC1 | N[C-](C(=O)OCCc1ccccc1)C1CC1 | 26.1 |
| [NH]C(=N)CC1CC1 | N=C([NH-])CC1CC1 | 48.7 |
| C=C(C)CC(C[O])C1CC1 | C=C(C)CC(C[O-])C1CC1 | 47.8 |
| CCC(N)C(=O)[N]CCl | CCC(N)C(=O)[N-]CCl | 79.8 |